Heats of reaction, computed (isolated molecules, 298.15 K, from a machine-learned potential, ±4 kJ/mol):

reaction: heat of reaction (kJ/mol)
CC(C)(C)c1cccnc1CN + nitric acid, O[N+](=O)[O-] -> CC(C)(C)c1cc([N+](=O)[O-])cnc1CN + water, O: -124